Deprotonation enthalpies (computed, isolated molecules, 298.15 K, from a machine-learned potential, ±2 kJ/mol)

CN(c1ccnc(Br)c1[N+](=O)[O-])C1CC2CCNCC2C1

ion formed: atom, deprotonation enthalpy (kJ/mol)
CN(c1ccnc(Br)c1[N+](=O)[O-])C1CC2CC[N-]CC2C1: N, 1580.1

O=C(O)C1CCCCC1=O

O=C(O)[C-]1CCCCC1=O: C, 1382.9
O=C([O-])C1CCCCC1=O: O, 1403.5

O=CCC(=O)C1CO1

O=C[CH-]C(=O)C1CO1: C, 1392.7
O=CCC(=O)[C-]1CO1: C, 1538.5

Cc1cc2cccc([N+](=O)[O-])c2[nH]1

Cc1cc2cccc([N+](=O)[O-])c2[n-]1: N, 1442.8

C#CC1C=CC(F)C=C1

[C-]#CC1C=CC(F)C=C1: C, 1557.4

C#CCC1CCC=C1S(C)(=O)=O

C#CCC1CCC=C1S([CH2-])(=O)=O: C, 1512.5
[C-]#CCC1CCC=C1S(C)(=O)=O: C, 1535.4

Sc1cc(-c2ccccc2)[nH]n1

Sc1cc(-c2ccccc2)[n-]n1: N, 1423.2
[S-]c1cc(-c2ccccc2)[nH]n1: S, 1431.5

CN=C(C)OC(C)=O

[CH2-]C(=O)OC(C)=NC: C, 1502.3

CC(C)(C)c1cccc(NC(=O)CCl)c1

CC(C)(C)c1cccc([N-]C(=O)CCl)c1: N, 1439.2
CC(C)(C)c1cccc(NC(=O)[CH-]Cl)c1: C, 1500.2